Calculated deprotonation enthalpies (isolated molecules, 298.15 K, from a machine-learned potential, ±0.6 kcal/mol)

NCc1cc(Cc2ccccc2)cc(F)n1:

ion formed,atom,deprotonation enthalpy (kcal/mol)
[NH-]Cc1cc(Cc2ccccc2)cc(F)n1,N,385.8

CC(CS(C)(=O)=O)c1ccccc1:

ion formed,atom,deprotonation enthalpy (kcal/mol)
CC([CH-]S(C)(=O)=O)c1ccccc1,C,365.3
[CH2-]S(=O)(=O)CC(C)c1ccccc1,C,366.0